# Bond dissociation enthalpies (calculated, gas phase, 298.15 K, some bonds left out, from a machine-learned potential, ±2 kJ/mol)

## C=C(O)C=COC

bond: radicals formed | bond dissociation enthalpy (kJ/mol)
C-O: C=[C]C=COC + [OH] | 435.1
C-C: C=[C]O + [CH]=COC | 489.5
C-O: [CH]=CC(=C)O + C[O] | 423.9
C-O: C=C(O)C=C[O] + [CH3] | 207.7
C-H: [CH]=C(O)C=COC + [H] | 478.0
O-H: C=C([O])C=COC + [H] | 352.1
C-H: C=C(O)[C]=COC + [H] | 443.6
C-H: C=C(O)C=[C]OC + [H] | 460.3
C-H: [CH2]OC=CC(=C)O + [H] | 411.8

## C=C(O)C=Cc1ccc([N+](=O)[O-])cc1

C-O: C=[C]C=Cc1ccc([N+](=O)[O-])cc1 + [OH] | 404.2
C-C: C=[C]O + [CH]=Cc1ccc([N+](=O)[O-])cc1 | 488.7
C-C: [CH]=CC(=C)O + O=[N+]([O-])c1cc[c]cc1 | 495.9
C-H: [CH]=C(O)C=Cc1ccc([N+](=O)[O-])cc1 + [H] | 478.1
O-H: C=C([O])C=Cc1ccc([N+](=O)[O-])cc1 + [H] | 363.0
C-H: C=C(O)[C]=Cc1ccc([N+](=O)[O-])cc1 + [H] | 445.2
C-H: C=C(O)C=[C]c1ccc([N+](=O)[O-])cc1 + [H] | 437.5
C-H: C=C(O)C=Cc1[c]cc([N+](=O)[O-])cc1 + [H] | 471.4
C-H: C=C(O)C=Cc1c[c]c([N+](=O)[O-])cc1 + [H] | 482.9